A distorted molecule, computed positions (Å), displacements from the relaxed shape (Å), forces (eV/Å, ±0.009) and work on the way back, half of force times distance (eV). Atoms in the order of the SMILES, hydrogens last

# c1ccc(Oc2cncs2)cc1

atom  x (Å)   y (Å)   z (Å)   dx (Å)  dy (Å)  dz (Å)  Fx (eV/Å)  Fy (eV/Å)  Fz (eV/Å)  work (eV)
C1    0.525   3.067   -0.175  0.000   0.000   0.000   -0.004     -0.016     -0.004     0.000
C2    1.757   2.497   0.134   0.000   0.000   0.000   0.020      0.011      0.003      0.000
C3    1.893   1.119   0.224   0.000   0.000   0.000   -0.025     -0.014     -0.006     0.000
C4    0.783   0.314   -0.003  0.000   0.000   0.000   0.010      0.017      0.009      0.000
O5    1.010   -1.050  0.075   0.000   0.000   0.000   -0.032     -0.028     -0.004     0.000
C6    -0.070  -1.865  0.170   0.000   0.000   0.000   -0.042     -0.164     -0.270     0.000
C7    -0.531  -2.728  -0.773  0.000   0.000   0.000   -0.686     -0.120     1.074      0.000
N8    -1.622  -3.483  -0.285  -0.027  0.021   0.098   2.528      -1.518     -7.981     0.441
C9    -1.934  -3.227  0.840   0.000   0.000   0.000   -1.787     1.329      6.170      0.000
S10   -0.994  -2.014  1.626   0.000   0.000   0.000   0.299      0.656      0.788      0.000
C11   -0.452  0.860   -0.318  0.000   0.000   0.000   0.011      0.024      0.008      0.000
C12   -0.572  2.245   -0.399  0.000   0.000   0.000   0.007      -0.030     -0.008     0.000
H13   0.422   4.139   -0.242  0.000   0.000   0.000   0.004      0.015      0.005      0.000
H14   2.617   3.128   0.310   0.000   0.000   0.000   -0.002     -0.003     0.002      0.000
H15   2.838   0.656   0.465   0.000   0.000   0.000   -0.001     0.003      0.000      0.000
H16   -0.113  -2.831  -1.761  0.000   0.000   0.000   -0.209     -0.199     -0.013     0.000
H17   -2.750  -3.705  1.358   0.000   0.000   0.000   -0.070     0.042      0.224      0.000
H18   -1.304  0.222   -0.503  0.000   0.000   0.000   -0.009     -0.010     0.001      0.000
H19   -1.531  2.677   -0.645  0.000   0.000   0.000   -0.011     0.005      0.002      0.000

Sum of the work: 0.441 eV. Energy above the relaxed shape: 0.399 eV